## Reaction thermochemistry (calculated, isolated molecules, 298.15 K, machine-learned potential, ±0.6 kcal/mol)

reaction,ΔH (kcal/mol)
FC=CCF + BrBr (bromine) -> FCC(Br)C(F)Br,-26.0
CN(C)CC(=O)CF + NO (hydroxylamine) -> CN(C)CC(CF)=NO + O (water),-12.8
OCC1CCCCC1O -> OCC1C=CCCC1 + O (water),12.1
CN1CCN(C=O)CC1 + ClCl (chlorine) -> CN1CCN(C=O)C(Cl)C1 + Cl (hydrogen chloride),-30.8
CCC1CNC(NO)C1 + ClCl (chlorine) -> CC(Cl)C1CNC(NO)C1 + Cl (hydrogen chloride),-32.0
O=C=C(CF)CB(O)O + ClCl (chlorine) -> O=C=C(CB(O)O)C(F)Cl + Cl (hydrogen chloride),-28.6